## Calculated enthalpies of isomers (isolated molecules, 298.15 K)

### C9H13N (±0.2 kcal/mol)

isomer	ΔH relative to the lowest isomer listed (kcal/mol)
C#CCC/C(CC=C)=N/C	0.0
C#CCC/C(CC=C)=N\C	1.1

### C12H22N2O (±0.2 kcal/mol)

isomer	ΔH relative to the lowest isomer listed (kcal/mol)
C=CN1CC[C@](C)(C(C)C)[C@H](/C=N/O)C1	0.0
C=CN1CC[C@](C)(C(C)C)[C@@H](/C=N/O)C1	0.4
C=CN1CC[C@](C)(C(C)C)[C@H](/C=N\O)C1	0.7
C=CN1CC[C@](C)(C(C)C)[C@@H](/C=N\O)C1	1.0

### C5H8O2S2 (±0.19 kcal/mol)

isomer	ΔH relative to the lowest isomer listed (kcal/mol)
C[S@](=O)[C@@H](C=O)/C=C\S	0.0
C[S@](=O)[C@H](C=O)/C=C\S	0.6
C[S@](=O)[C@@H](C=O)/C=C/S	1.5
C[S@](=O)[C@H](C=O)/C=C/S	1.7

### C5H5ClN2 (±0.4 kcal/mol)

isomer	ΔH relative to the lowest isomer listed (kcal/mol)
Nc1ccc(Cl)cn1	0.0
Cc1nccc(Cl)n1	3.1
C=Cc1nc(Cl)c[nH]1	17.0

### C5H8N2O2S (±0.5 kcal/mol)

isomer	ΔH relative to the lowest isomer listed (kcal/mol)
CS[C@H]1C(=O)NC(=O)[C@@H]1N	0.0
COc1nsc(CCO)n1	24.8
Cc1cc(S(C)(=O)=O)n[nH]1	37.8
C=C[C@H](N)S/C=C\[N+](=O)[O-]	109.2

### C7H15NO2Si (±0.2 kcal/mol)

isomer	ΔH relative to the lowest isomer listed (kcal/mol)
CC(=O)N/C=C\O[Si](C)(C)C	0.0
CC(=O)N/C=C/O[Si](C)(C)C	4.5

### C9H12N2O2 (±0.6 kcal/mol)

isomer	ΔH relative to the lowest isomer listed (kcal/mol)
NCCNC(=O)c1cccc(O)c1	0.0
NCc1cccc(C(=O)NCO)c1	1.3
NCCOC(=O)c1cccc(N)c1	1.6
NCNC(=O)c1cccc(CO)c1	3.5
COc1cccc(C(=O)NCN)c1	9.0

### C11H13NO3S (±0.3 kcal/mol)

isomer	ΔH relative to the lowest isomer listed (kcal/mol)
CS(=O)(=O)CC(=O)/C=C/c1ccc(N)cc1	0.0
CS(=O)(=O)CC(=O)/C=C\c1ccc(N)cc1	4.3